Conformers, computed (isolated molecules, atoms numbered as in the SMILES, hydrogens last, ±0.4 kJ/mol)

CN(C)/C=C\C=C/c1ccco1

| conformer | shape | ΔE (kJ/mol) |
| --- | --- | --- |
| 1 | C1-N2-C4-C5 153°; C4-C5-C6-C7 175°; C6-C7-C8-C9 -179° | 0.00 |
| 2 | C1-N2-C4-C5 -153°; C4-C5-C6-C7 -170°; C6-C7-C8-C9 21° | 0.33 |
| 3 | C1-N2-C4-C5 173°; C4-C5-C6-C7 165°; C6-C7-C8-C9 -17° | 1.57 |
| 4 | C1-N2-C4-C5 178°; C4-C5-C6-C7 -171°; C6-C7-C8-C9 17° | 3.19 |
| 5 | C1-N2-C4-C5 33°; C4-C5-C6-C7 45°; C6-C7-C8-C9 9° | 5.34 |

COC(=O)/C=C/C=C/C(F)F

| conformer | shape | ΔE (kJ/mol) |
| --- | --- | --- |
| 1 | C1-O2-C3-O4 0°; O2-C3-C5-C6 -180°; C5-C6-C7-C8 -180°; C7-C8-C9-F10 122° | 0.00 |
| 2 | C1-O2-C3-O4 0°; O2-C3-C5-C6 0°; C5-C6-C7-C8 180°; C7-C8-C9-F10 -122° | 2.46 |
| 3 | C1-O2-C3-O4 0°; O2-C3-C5-C6 2°; C5-C6-C7-C8 -179°; C7-C8-C9-F10 127° | 4.54 |
| 4 | C1-O2-C3-O4 0°; O2-C3-C5-C6 180°; C5-C6-C7-C8 -31°; C7-C8-C9-F10 121° | 11.84 |
| 5 | C1-O2-C3-O4 0°; O2-C3-C5-C6 -1°; C5-C6-C7-C8 31°; C7-C8-C9-F10 7° | 16.82 |

COC(=O)/C=C/C=C\C(F)F

| conformer | shape | ΔE (kJ/mol) |
| --- | --- | --- |
| 1 | C1-O2-C3-O4 0°; O2-C3-C5-C6 180°; C5-C6-C7-C8 -180°; C7-C8-C9-F10 123° | 0.00 |
| 2 | C1-O2-C3-O4 0°; O2-C3-C5-C6 0°; C5-C6-C7-C8 -180°; C7-C8-C9-F10 -122° | 2.89 |
| 3 | C1-O2-C3-O4 0°; O2-C3-C5-C6 179°; C5-C6-C7-C8 -40°; C7-C8-C9-F10 -146° | 8.41 |

COC(=O)/C=C\C=C\C(F)F

| conformer | shape | ΔE (kJ/mol) |
| --- | --- | --- |
| 1 | C1-O2-C3-O4 0°; O2-C3-C5-C6 -177°; C5-C6-C7-C8 -180°; C7-C8-C9-F10 129° | 0.00 |
| 2 | C1-O2-C3-O4 0°; O2-C3-C5-C6 7°; C5-C6-C7-C8 -180°; C7-C8-C9-F10 -121° | 3.02 |
| 3 | C1-O2-C3-O4 0°; O2-C3-C5-C6 3°; C5-C6-C7-C8 179°; C7-C8-C9-F10 124° | 5.50 |
| 4 | C1-O2-C3-O4 0°; O2-C3-C5-C6 -166°; C5-C6-C7-C8 -31°; C7-C8-C9-F10 124° | 19.27 |
| 5 | C1-O2-C3-O4 -3°; O2-C3-C5-C6 -35°; C5-C6-C7-C8 -47°; C7-C8-C9-F10 -118° | 23.42 |

COC(=O)/C=C/C=C/C(N)=O

| conformer | shape | ΔE (kJ/mol) |
| --- | --- | --- |
| 1 | C1-O2-C3-O4 0°; O2-C3-C5-C6 -180°; C5-C6-C7-C8 -180°; C7-C8-C9-N10 180°; C8-C9-N10-H19 -3° | 0.00 |
| 2 | C1-O2-C3-O4 0°; O2-C3-C5-C6 0°; C5-C6-C7-C8 180°; C7-C8-C9-N10 -180°; C8-C9-N10-H19 -177° | 3.36 |
| 3 | C1-O2-C3-O4 0°; O2-C3-C5-C6 179°; C5-C6-C7-C8 179°; C7-C8-C9-N10 -23°; C8-C9-N10-H19 -172° | 7.05 |
| 4 | C1-O2-C3-O4 0°; O2-C3-C5-C6 0°; C5-C6-C7-C8 -179°; C7-C8-C9-N10 23°; C8-C9-N10-H19 173° | 9.23 |

COC(=O)/C=C/C=C\C(N)=O

| conformer | shape | ΔE (kJ/mol) |
| --- | --- | --- |
| 1 | C1-O2-C3-O4 0°; O2-C3-C5-C6 0°; C5-C6-C7-C8 -180°; C7-C8-C9-N10 -180°; C8-C9-N10-H19 -179° | 0.00 |
| 2 | C1-O2-C3-O4 0°; O2-C3-C5-C6 -180°; C5-C6-C7-C8 180°; C7-C8-C9-N10 -179°; C8-C9-N10-H19 -1° | 0.60 |
| 3 | C1-O2-C3-O4 1°; O2-C3-C5-C6 178°; C5-C6-C7-C8 -177°; C7-C8-C9-N10 43°; C8-C9-N10-H19 173° | 4.82 |
| 4 | C1-O2-C3-O4 1°; O2-C3-C5-C6 0°; C5-C6-C7-C8 176°; C7-C8-C9-N10 -44°; C8-C9-N10-H19 -171° | 7.47 |